# Calculated bonds broken and formed (gas phase, 298.15 K, bond dissociation enthalpies in kcal/mol, machine-learned potential, ±0.5 kcal/mol)

COc1csc(C#N)n1 + O -> CO + N#Cc1nc(O)cs1
Broken: C-O in COc1csc(C#N)n1 65.7, O-H in O 118.6
Formed: C-O in CO 91.8, O-H in N#Cc1nc(O)cs1 88.6
ΔH = 184.3 - 180.4 = 3.9 kcal/mol

CC(=O)C(O)C(F)(F)F + N -> CC(=O)C(N)O + FC(F)F
Broken: C-C in CC(=O)C(O)C(F)(F)F 77.7, N-H in N 107.2
Formed: C-N in CC(=O)C(N)O 73.1, C-H in FC(F)F 106.6
ΔH = 184.9 - 179.7 = 5.2 kcal/mol

CCc1coc(Cl)n1 + [H][H] -> CCc1cocn1 + Cl
Broken: C-Cl in CCc1coc(Cl)n1 99.4, H-H in [H][H] 104.1
Formed: C-H in CCc1cocn1 118.5, Cl-H in Cl 103.0
ΔH = 203.5 - 221.5 = -18.0 kcal/mol